# Computed conformers (isolated molecules, atoms numbered as in the SMILES, hydrogens last, ±0.004 eV)

## O=C(CC(=O)N[C@@]12CCCC[C@@H]1CC2)NC1CCCC1

conformer  shape                                                                                                                                                                         relative energy (eV)
1          O1-C2-C3-C4 61°; C2-C3-C4-O5 138°; C3-C4-N6-C7 177°; C4-N6-C7-C8 -178°; O1-C2-N15-C16 -3°; N6 on C7 axial; C14 on C7 axial; C13 on C12 axial; hydrogen bond N6-H···O1 2.01 Å  0.000
2          O1-C2-C3-C4 -59°; C2-C3-C4-O5 -141°; C3-C4-N6-C7 180°; C4-N6-C7-C8 179°; O1-C2-N15-C16 1°; hydrogen bond N6-H···O1 1.99 Å                                                     0.005
3          O1-C2-C3-C4 144°; C2-C3-C4-O5 61°; C3-C4-N6-C7 179°; C4-N6-C7-C8 -88°; O1-C2-N15-C16 -1°; hydrogen bond N15-H···O5 2.00 Å                                                     0.037
4          O1-C2-C3-C4 -138°; C2-C3-C4-O5 -60°; C3-C4-N6-C7 -180°; C4-N6-C7-C8 -69°; O1-C2-N15-C16 4°; hydrogen bond N15-H···O5 2.02 Å                                                   0.052
5          O1-C2-C3-C4 146°; C2-C3-C4-O5 60°; C3-C4-N6-C7 177°; C4-N6-C7-C8 -68°; O1-C2-N15-C16 1°; hydrogen bond N15-H···O5 2.01 Å                                                      0.060

## O=C(CC(=O)N[C@@]12CCCC[C@H]1CC2)NC1CCCC1

conformer  shape                                                                                                                                                                                    relative energy (eV)
1          O1-C2-C3-C4 72°; C2-C3-C4-O5 144°; C3-C4-N6-C7 -179°; C4-N6-C7-C8 76°; O1-C2-N15-C16 -3°; N6 on C7 axial; C14 on C7 equatorial; C13 on C12 equatorial; hydrogen bond N6-H···O1 2.06 Å    0.000
2          O1-C2-C3-C4 138°; C2-C3-C4-O5 58°; C3-C4-N6-C7 -180°; C4-N6-C7-C8 73°; O1-C2-N15-C16 -4°; N6 on C7 axial; C14 on C7 equatorial; C13 on C12 equatorial; hydrogen bond N15-H···O5 2.01 Å   0.028
3          O1-C2-C3-C4 -141°; C2-C3-C4-O5 -66°; C3-C4-N6-C7 -175°; C4-N6-C7-C8 72°; O1-C2-N15-C16 1°; N6 on C7 axial; C14 on C7 equatorial; C13 on C12 equatorial; hydrogen bond N15-H···O5 2.05 Å  0.028
4          O1-C2-C3-C4 146°; C2-C3-C4-O5 61°; C3-C4-N6-C7 180°; C4-N6-C7-C8 74°; O1-C2-N15-C16 1°; N6 on C7 axial; C14 on C7 equatorial; C13 on C12 equatorial; hydrogen bond N15-H···O5 2.02 Å     0.035
5          O1-C2-C3-C4 -135°; C2-C3-C4-O5 -62°; C3-C4-N6-C7 -177°; C4-N6-C7-C8 71°; O1-C2-N15-C16 5°; hydrogen bond N15-H···O5 2.03 Å                                                               0.190

## CC(=O)C/C=C/c1cccc(S)c1

conformer  shape                                                                         relative energy (eV)
1          C1-C2-C4-C5 -167°; C2-C4-C5-C6 132°; C5-C6-C7-C8 -160°; C10-C11-S12-H24 176°  0.000
2          C1-C2-C4-C5 -167°; C2-C4-C5-C6 130°; C5-C6-C7-C8 16°; C10-C11-S12-H24 1°      0.002
3          C1-C2-C4-C5 87°; C2-C4-C5-C6 -115°; C5-C6-C7-C8 -14°; C10-C11-S12-H24 4°      0.002
4          C1-C2-C4-C5 167°; C2-C4-C5-C6 -130°; C5-C6-C7-C8 -16°; C10-C11-S12-H24 179°   0.005
5          C1-C2-C4-C5 85°; C2-C4-C5-C6 -114°; C5-C6-C7-C8 -165°; C10-C11-S12-H24 178°   0.006

## CC(=O)C/C=C\c1cccc(S)c1

conformer  shape                                                                       relative energy (eV)
1          C1-C2-C4-C5 158°; C2-C4-C5-C6 102°; C5-C6-C7-C8 133°; C10-C11-S12-H24 172°  0.000
2          C1-C2-C4-C5 73°; C2-C4-C5-C6 103°; C5-C6-C7-C8 -38°; C10-C11-S12-H24 180°   0.011
3          C1-C2-C4-C5 -172°; C2-C4-C5-C6 145°; C5-C6-C7-C8 -142°; C10-C11-S12-H24 2°  0.016
4          C1-C2-C4-C5 170°; C2-C4-C5-C6 -103°; C5-C6-C7-C8 -135°; C10-C11-S12-H24 7°  0.019

## C=CC[C@@H](CCC#N)N=O

conformer  shape                                                                                       relative energy (eV)
1          C1-C2-C3-C4 -118°; C2-C3-C4-C5 67°; C3-C4-C5-C6 -175°; C4-C5-C6-C7 64°; C3-C4-N9-O10 97°    0.000
2          C1-C2-C3-C4 117°; C2-C3-C4-C5 175°; C3-C4-C5-C6 -177°; C4-C5-C6-C7 64°; C3-C4-N9-O10 107°   0.016
3          C1-C2-C3-C4 116°; C2-C3-C4-C5 175°; C3-C4-C5-C6 -179°; C4-C5-C6-C7 177°; C3-C4-N9-O10 115°  0.028
4          C1-C2-C3-C4 8°; C2-C3-C4-C5 75°; C3-C4-C5-C6 -166°; C4-C5-C6-C7 66°; C3-C4-N9-O10 135°      0.029
5          C1-C2-C3-C4 117°; C2-C3-C4-C5 -53°; C3-C4-C5-C6 -170°; C4-C5-C6-C7 64°; C3-C4-N9-O10 125°   0.034

## CP(C)/N=C/C=C\Br

conformer  shape                                relative energy (eV)
1          C1-P2-N4-C5 130°; N4-C5-C6-C7 -180°  0.000
2          C1-P2-N4-C5 120°; N4-C5-C6-C7 -14°   0.187